One bond to hydrogen stretched or pressed, calculated positions (bohr) and forces (hartree/bohr, ±0.00018). Atoms in the order of the SMILES, hydrogens last

molecule,bond,relaxed length (bohr),length (bohr),"force on H, away from its neighbour (hartree/bohr)",energy above the relaxed shape (hartree)
N#CN1CC1,C4–H6,2.039,2.446,-0.0818,0.0205
C/N=C(\O)CSC,O4–H11,1.831,1.612,0.1639,0.0156
NCC([SiH3])=S,Si4–H10,2.779,3.613,-0.0635,0.0365
CC(=O)C[C@H](N)C(=O)NC[S@@](C)=O,C1–H15,2.051,2.461,-0.0794,0.0198
C#CC/C=C/OCC(N)=O,C1–H11,2.007,2.607,-0.1071,0.0430
COC(=O)COC(=O)OCc1ccco1,C5–H20,2.053,2.465,-0.0788,0.0199

N#CN1CC1

atom,x (bohr),y (bohr),z (bohr),Fx (hartree/bohr),Fy (hartree/bohr),Fz (hartree/bohr)
N1,3.789,2.311,2.520,0.0004,0.0003,0.0001
C2,2.158,0.965,1.944,-0.0005,0.0000,0.0003
N3,0.274,-0.665,1.382,-0.0024,0.0010,-0.0005
C4,-1.820,0.401,-0.131,-0.0655,-0.0286,0.0217
C5,0.022,-1.319,-1.323,-0.0023,-0.0021,-0.0002
H6,-4.020,-0.440,0.529,0.0732,0.0289,-0.0223
H7,-1.699,2.387,-0.584,-0.0032,-0.0003,0.0013
H8,-0.470,-3.272,-1.639,0.0002,0.0003,0.0001
H9,1.401,-0.510,-2.589,0.0001,0.0004,-0.0005

C/N=C(\O)CSC

atom,x (bohr),y (bohr),z (bohr),Fx (hartree/bohr),Fy (hartree/bohr),Fz (hartree/bohr)
C1,2.072,0.419,4.467,0.0001,-0.0004,-0.0002
N2,-0.165,0.699,2.891,0.0001,-0.0009,-0.0008
C3,-0.435,-0.835,1.084,-0.0002,0.0032,0.0043
O4,1.249,-2.695,0.534,0.0350,0.0592,0.1454
C5,-2.744,-0.720,-0.568,0.0003,-0.0008,-0.0005
S6,-2.039,-1.170,-3.875,0.0000,0.0004,-0.0007
C7,-0.037,1.545,-4.356,-0.0004,-0.0002,0.0002
H8,1.724,-0.992,5.930,0.0000,0.0000,-0.0001
H9,2.454,2.210,5.391,0.0000,0.0003,0.0001
H10,3.732,-0.175,3.398,-0.0002,0.0001,0.0001
H11,0.875,-3.263,-0.927,-0.0351,-0.0613,-0.1480
H12,-3.697,1.069,-0.246,0.0001,0.0000,0.0003
H13,-4.027,-2.257,-0.074,0.0001,0.0001,0.0000
H14,1.621,1.458,-3.144,0.0000,0.0001,-0.0001
H15,0.556,1.515,-6.322,0.0000,0.0000,0.0001
H16,-1.086,3.272,-3.985,0.0001,0.0001,-0.0001

NCC([SiH3])=S

atom,x (bohr),y (bohr),z (bohr),Fx (hartree/bohr),Fy (hartree/bohr),Fz (hartree/bohr)
N1,3.585,2.299,0.573,-0.0003,-0.0006,0.0000
C2,1.770,0.650,-0.618,0.0002,-0.0003,-0.0008
C3,-0.678,0.094,0.758,-0.0032,0.0010,0.0012
Si4,-3.068,-2.111,-0.709,-0.0489,0.0276,-0.0038
S5,-1.374,1.279,3.504,0.0005,-0.0003,0.0000
H6,4.070,1.594,2.285,0.0001,0.0000,0.0001
H7,2.775,3.993,0.940,-0.0002,0.0003,0.0000
H8,2.665,-1.171,-1.020,0.0003,0.0001,-0.0002
H9,1.265,1.417,-2.471,-0.0001,0.0000,-0.0002
H10,-6.247,-0.411,-0.948,0.0558,-0.0301,0.0039
H11,-3.284,-4.367,0.906,-0.0023,0.0013,-0.0002
H12,-2.213,-2.877,-3.257,-0.0020,0.0010,0.0001

CC(=O)C[C@H](N)C(=O)NC[S@@](C)=O

atom,x (bohr),y (bohr),z (bohr),Fx (hartree/bohr),Fy (hartree/bohr),Fz (hartree/bohr)
C1,1.794,-2.850,-4.754,-0.0298,-0.0563,-0.0237
C2,-0.152,-1.052,-3.756,-0.0042,-0.0046,-0.0013
O3,-2.305,-1.727,-3.305,0.0002,0.0013,0.0005
C4,0.705,1.644,-3.366,0.0015,-0.0004,-0.0009
C5,-1.187,3.369,-2.021,-0.0002,0.0001,-0.0001
N6,-0.597,5.989,-2.590,-0.0003,-0.0001,0.0000
C7,-1.080,2.804,0.805,-0.0002,-0.0004,0.0005
O8,0.134,4.095,2.276,0.0003,0.0004,0.0001
N9,-2.343,0.689,1.563,-0.0001,0.0001,-0.0006
C10,-1.720,-0.408,3.943,-0.0002,0.0000,0.0002
S11,1.650,-1.396,3.914,0.0003,-0.0003,-0.0001
C12,1.183,-4.092,5.919,0.0001,0.0004,0.0005
O13,2.093,-2.372,1.311,0.0000,0.0001,0.0001
H14,2.945,-1.971,-6.216,-0.0013,-0.0025,-0.0018
H15,0.705,-4.886,-5.606,0.0352,0.0656,0.0275
H16,3.028,-3.336,-3.175,-0.0015,-0.0032,-0.0008
H17,2.522,1.617,-2.385,0.0001,0.0003,0.0002
H18,1.058,2.444,-5.239,-0.0001,0.0000,0.0002
H19,-3.070,2.931,-2.731,0.0000,0.0000,-0.0001
H20,-2.058,7.099,-2.051,0.0001,-0.0001,0.0000
H21,0.875,6.525,-1.485,0.0002,0.0000,0.0001
H22,-2.878,-0.491,0.156,0.0000,0.0000,0.0002
H23,-1.929,0.943,5.480,0.0000,-0.0001,-0.0002
H24,-2.884,-2.072,4.254,-0.0001,0.0000,0.0001
H25,3.014,-4.970,6.223,0.0002,0.0000,0.0000
H26,-0.092,-5.404,4.981,-0.0003,-0.0002,-0.0003
H27,0.406,-3.458,7.719,0.0001,-0.0001,-0.0003

C#CC/C=C/OCC(N)=O

atom,x (bohr),y (bohr),z (bohr),Fx (hartree/bohr),Fy (hartree/bohr),Fz (hartree/bohr)
C1,-6.292,-3.396,-3.213,-0.0904,0.0274,-0.0539
C2,-4.406,-3.994,-2.083,0.0006,-0.0002,0.0004
C3,-2.121,-4.706,-0.707,0.0006,-0.0004,-0.0002
C4,-0.451,-2.522,0.028,-0.0005,0.0000,-0.0001
C5,-0.969,-0.132,-0.574,-0.0001,0.0002,-0.0002
O6,0.430,1.945,0.003,-0.0002,0.0001,0.0000
C7,2.662,1.512,1.402,0.0001,0.0002,0.0002
C8,4.033,3.975,1.903,0.0006,0.0000,0.0002
N9,2.933,6.070,0.957,0.0000,0.0000,-0.0001
O10,5.997,3.962,3.094,-0.0004,-0.0001,-0.0002
H11,-8.460,-2.744,-4.506,0.0891,-0.0268,0.0531
H12,-1.045,-6.034,-1.865,0.0000,0.0001,0.0001
H13,-2.675,-5.748,0.985,0.0000,0.0000,0.0004
H14,1.222,-3.010,1.089,0.0004,-0.0001,0.0002
H15,-2.635,0.383,-1.634,0.0001,-0.0002,0.0001
H16,3.947,0.269,0.373,0.0002,0.0000,-0.0001
H17,2.232,0.644,3.224,0.0000,-0.0001,0.0000
H18,3.782,7.741,1.234,-0.0001,-0.0001,0.0000
H19,1.314,5.943,-0.017,0.0000,0.0001,0.0000

COC(=O)COC(=O)OCc1ccco1

atom,x (bohr),y (bohr),z (bohr),Fx (hartree/bohr),Fy (hartree/bohr),Fz (hartree/bohr)
C1,-2.171,8.005,4.769,0.0000,0.0001,-0.0005
O2,-3.345,6.068,3.282,0.0001,-0.0001,-0.0003
C3,-2.328,3.773,3.575,-0.0043,-0.0004,0.0018
O4,-0.596,3.284,4.951,0.0004,-0.0005,-0.0003
C5,-3.722,1.886,1.939,-0.0627,-0.0096,0.0243
O6,-2.599,-0.534,2.093,-0.0039,0.0020,0.0015
C7,-0.365,-0.685,0.915,0.0004,-0.0002,-0.0001
O8,0.567,0.955,-0.351,0.0000,0.0004,-0.0003
O9,0.598,-2.954,1.381,-0.0004,0.0003,0.0000
C10,2.985,-3.423,0.141,0.0004,-0.0002,-0.0005
C11,2.657,-4.182,-2.528,0.0000,0.0005,0.0011
C12,2.650,-2.872,-4.733,-0.0001,-0.0005,-0.0006
C13,2.168,-4.679,-6.684,0.0000,0.0001,-0.0004
C14,1.919,-6.941,-5.506,0.0000,0.0003,-0.0005
O15,2.210,-6.682,-2.973,0.0000,-0.0004,0.0006
H16,-2.296,7.541,6.764,-0.0001,-0.0001,0.0004
H17,-0.197,8.196,4.240,0.0003,0.0001,0.0000
H18,-3.206,9.721,4.353,0.0000,0.0000,0.0000
H19,-3.771,2.572,0.003,-0.0035,-0.0006,0.0006
H20,-6.023,1.624,2.783,0.0735,0.0088,-0.0270
H21,4.143,-1.733,0.265,-0.0001,-0.0001,-0.0001
H22,3.825,-4.947,1.226,0.0000,0.0000,0.0000
H23,2.920,-0.867,-4.914,0.0001,0.0003,0.0000
H24,2.030,-4.343,-8.684,0.0000,-0.0001,0.0004
H25,1.559,-8.824,-6.169,0.0000,0.0000,0.0000